# Computed geometry (isolated molecules, Å, at the energy minimum)

## CSc1ccsc1, C5H6S2

Rotational constants (GHz): 4.928, 1.078, 0.968

13
C5H6S2
C -0.134 -0.300 2.310
S 0.174 1.220 1.384
C 0.234 0.574 -0.250
C -0.864 -0.031 -0.934
C -0.545 -0.391 -2.209
S 1.073 0.013 -2.598
C 1.351 0.656 -1.039
H -1.088 -0.740 2.033
H 0.669 -1.014 2.148
H -0.163 -0.020 3.361
H -1.839 -0.173 -0.493
H -1.178 -0.858 -2.945
H 2.310 1.063 -0.768

## CSc1cscc1-c1ccccc1, C11H10S2

Rotational constants (GHz): 0.978, 0.478, 0.361

23
C11H10S2
C -0.889 -2.434 -0.707
S -1.946 -1.789 0.609
C -2.122 -0.119 0.084
C -3.348 0.405 -0.226
S -3.250 2.051 -0.668
C -1.552 2.058 -0.469
C -1.065 0.848 -0.052
C 0.368 0.606 0.201
C 1.319 0.985 -0.749
C 2.674 0.770 -0.522
C 3.095 0.170 0.659
C 2.155 -0.206 1.614
C 0.801 0.010 1.389
H -0.727 -3.486 -0.480
H 0.068 -1.918 -0.721
H -1.385 -2.342 -1.669
H -4.290 -0.116 -0.226
H -0.988 2.962 -0.627
H 0.988 1.433 -1.677
H 3.397 1.064 -1.269
H 4.147 -0.004 0.835
H 2.476 -0.666 2.538
H 0.074 -0.282 2.133

## CSc1cscc1C, C6H8S2

Rotational constants (GHz): 2.522, 1.057, 0.829

16
C6H8S2
C 0.467 0.752 2.285
S 0.706 -0.907 1.607
C -0.357 -0.824 0.207
C -1.582 -1.434 0.175
S -2.352 -1.226 -1.334
C -1.036 -0.311 -1.941
C -0.030 -0.170 -1.028
C 1.251 0.561 -1.279
H 0.777 1.513 1.574
H -0.573 0.900 2.561
H 1.092 0.818 3.173
H -2.050 -1.994 0.967
H -1.062 0.068 -2.949
H 1.357 0.800 -2.335
H 2.102 -0.041 -0.966
H 1.290 1.495 -0.716

## CSc1cscc1C(=O)O, C6H6O2S2

Rotational constants (GHz): 1.183, 0.966, 0.566

16
C6H6O2S2
C -2.436 -0.567 0.543
S -0.995 -1.324 1.323
C 0.247 -0.124 0.986
C 0.818 0.584 2.008
S 2.093 1.592 1.473
C 1.891 1.091 -0.138
C 0.880 0.173 -0.271
C 0.527 -0.413 -1.576
O -0.449 -1.077 -1.815
O 1.441 -0.113 -2.527
H -3.269 -1.237 0.747
H -2.639 0.404 0.986
H -2.285 -0.491 -0.528
H 0.541 0.546 3.048
H 2.517 1.479 -0.922
H 1.117 -0.524 -3.337

## CSc1cscc1C(C)(C)C, C9H14S2

Rotational constants (GHz): 0.891, 0.852, 0.514

25
C9H14S2
C -2.150 1.465 1.914
S -1.006 0.106 2.249
C -1.154 -0.796 0.736
C -2.219 -1.637 0.549
S -2.184 -2.388 -0.978
C -0.722 -1.598 -1.384
C -0.257 -0.772 -0.395
C 1.040 0.011 -0.504
C 2.018 -0.448 0.583
C 1.696 -0.222 -1.864
C 0.773 1.514 -0.360
H -1.830 2.032 1.043
H -2.133 2.109 2.791
H -3.157 1.087 1.762
H -3.010 -1.839 1.252
H -0.274 -1.791 -2.343
H 2.957 0.099 0.488
H 2.230 -1.513 0.481
H 1.618 -0.267 1.579
H 2.626 0.344 -1.916
H 1.053 0.112 -2.680
H 1.936 -1.275 -2.018
H 1.703 2.066 -0.502
H 0.058 1.851 -1.111
H 0.388 1.752 0.629

## CSc1cscc1C(N)=O, C6H7NOS2

Rotational constants (GHz): 1.167, 0.966, 0.574

17
C6H7NOS2
C -0.049 1.333 2.024
S 1.220 1.347 0.735
C 0.268 0.784 -0.639
C -0.110 1.665 -1.618
S -1.003 0.902 -2.856
C -0.897 -0.609 -2.083
C -0.188 -0.553 -0.913
C 0.010 -1.826 -0.153
N 0.883 -1.791 0.883
O -0.596 -2.836 -0.465
H -0.852 2.017 1.763
H 0.434 1.670 2.938
H -0.437 0.328 2.168
H 0.098 2.721 -1.648
H -1.343 -1.495 -2.502
H 1.472 -0.989 1.038
H 1.091 -2.667 1.326